**Bond dissociation enthalpies, calculated (gas phase, 298.15 K, ±0.5 kcal/mol)**

C=Cc1cc(C(C)=O)cc(OC)n1

bond: radicals formed; bond dissociation enthalpy (kcal/mol)
C-C: vinyl radical ([CH]=C) + COc1cc(C(C)=O)c[c]n1; 114.2
C-C: C=Cc1c[c]cc(OC)n1 + acetyl radical (C[C]=O); 96.6
C-C: C=Cc1cc([C]=O)cc(OC)n1 + methyl radical ([CH3]); 86.0
C-O: C=Cc1cc(C(C)=O)c[c]n1 + methoxy radical (C[O]); 104.7
C-O: C=Cc1cc(C(C)=O)cc([O])n1 + methyl radical ([CH3]); 74.2
C-H: [CH]=Cc1cc(C(C)=O)cc(OC)n1 + hydrogen atom ([H]); 112.6
C-H: C=[C]c1cc(C(C)=O)cc(OC)n1 + hydrogen atom ([H]); 105.9
C-H: C=Cc1[c]c(C(C)=O)cc(OC)n1 + hydrogen atom ([H]); 114.2
C-H: [CH2]C(=O)c1cc(C=C)nc(OC)c1 + hydrogen atom ([H]); 96.4
C-H: C=Cc1cc(C(C)=O)[c]c(OC)n1 + hydrogen atom ([H]); 114.3
C-H: [CH2]Oc1cc(C(C)=O)cc(C=C)n1 + hydrogen atom ([H]); 98.6

NCc1cccc(C=CCCl)c1

C-N: amino radical ([NH2]) + [CH2]c1cccc(C=CCCl)c1; 73.2
C-C: [CH2]N + ClCC=Cc1c[c]ccc1; 95.5
C-C: NCc1c[c]ccc1 + [CH]=CCCl; 117.3
C-C: [CH]=Cc1cccc(CN)c1 + [CH2]Cl; 100.5
C-Cl: [CH2]C=Cc1cccc(CN)c1 + chlorine atom ([Cl]); 65.2
N-H: [NH]Cc1cccc(C=CCCl)c1 + hydrogen atom ([H]); 100.7
C-H: N[CH]c1cccc(C=CCCl)c1 + hydrogen atom ([H]); 80.0
C-H: NCc1[c]ccc(C=CCCl)c1 + hydrogen atom ([H]); 112.9
C-H: NCc1c[c]cc(C=CCCl)c1 + hydrogen atom ([H]); 112.6
C-H: NCc1cc[c]c(C=CCCl)c1 + hydrogen atom ([H]); 112.3
C-H: NCc1cccc([C]=CCCl)c1 + hydrogen atom ([H]); 104.5
C-H: NCc1cccc(C=[C]CCl)c1 + hydrogen atom ([H]); 108.5
C-H: NCc1cccc(C=C[CH]Cl)c1 + hydrogen atom ([H]); 80.1
C-H: NCc1[c]c(C=CCCl)ccc1 + hydrogen atom ([H]); 112.1

C=CC(=O)COC

C-C: vinyl radical ([CH]=C) + COC[C]=O; 94.6
C-C: C=C[C]=O + [CH2]OC; 78.1
C-O: [CH2]C(=O)C=C + methoxy radical (C[O]); 77.9
C-O: C=CC(=O)C[O] + methyl radical ([CH3]); 83.0
C-H: [CH]=CC(=O)COC + hydrogen atom ([H]); 110.8
C-H: C=[C]C(=O)COC + hydrogen atom ([H]); 107.9
C-H: C=CC(=O)[CH]OC + hydrogen atom ([H]); 83.3
C-H: [CH2]OCC(=O)C=C + hydrogen atom ([H]); 96.5

C#CN1CCC(C2CC2)CC1

C-N: [C]#C + C1CC(C2CC2)CC[N]1; 115.4
C-C: C#CN1CC[CH]CC1 + [CH]1CC1; 98.8
C-H: [C]#CN1CCC(C2CC2)CC1 + hydrogen atom ([H]); 112.7
C-H: C#CN1[CH]CC(C2CC2)CC1 + hydrogen atom ([H]); 93.4
C-H: C#CN1C[CH]C(C2CC2)CC1 + hydrogen atom ([H]); 100.7
C-H: C#CN1CC[C](C2CC2)CC1 + hydrogen atom ([H]); 96.6
C-H: C#CN1CCC([C]2CC2)CC1 + hydrogen atom ([H]); 106.7
C-H: C#CN1CCC(C2[CH]C2)CC1 + hydrogen atom ([H]); 108.9

CCC1CCCCC1C(=O)O

C-C: methyl radical ([CH3]) + [CH2]C1CCCCC1C(=O)O; 89.2
C-C: ethyl radical ([CH2]C) + O=C(O)C1[CH]CCCC1; 88.3
C-C: CCC1[CH]CCCC1 + O=[C]O; 91.8
C-O: CCC1CCCCC1[C]=O + hydroxyl radical ([OH]); 108.9
C-H: [CH2]CC1CCCCC1C(=O)O + hydrogen atom ([H]); 100.9
C-H: C[CH]C1CCCCC1C(=O)O + hydrogen atom ([H]); 98.5
C-H: CC[C]1CCCCC1C(=O)O + hydrogen atom ([H]); 98.2
C-H: CCC1[CH]CCCC1C(=O)O + hydrogen atom ([H]); 98.9
C-H: CCC1C[CH]CCC1C(=O)O + hydrogen atom ([H]); 99.2
C-H: CCC1CC[CH]CC1C(=O)O + hydrogen atom ([H]); 99.7
C-H: CCC1CCC[CH]C1C(=O)O + hydrogen atom ([H]); 99.8
C-H: CCC1CCCC[C]1C(=O)O + hydrogen atom ([H]); 91.3
O-H: CCC1CCCCC1C([O])=O + hydrogen atom ([H]); 109.0

O=[N+]([O-])CC#CCS

C-C: [CH2][N+](=O)[O-] + [C]#CCS; 120.5
C-C: [C]#CC[N+](=O)[O-] + [CH2]S; 118.3
C-S: [CH2]C#CC[N+](=O)[O-] + sulfanyl radical ([SH]); 61.8
C-H: O=[N+]([O-])[CH]C#CCS + hydrogen atom ([H]); 86.1
C-H: O=[N+]([O-])CC#C[CH]S + hydrogen atom ([H]); 83.2
S-H: O=[N+]([O-])CC#CC[S] + hydrogen atom ([H]); 87.8
C-N: O=[N+][O-] + [CH2]C#CCS; 44.9

NCOCC1CO1

C-N: amino radical ([NH2]) + [CH2]OCC1CO1; 89.0
C-O: [CH2]N + [O]CC1CO1; 85.3
C-O: NC[O] + [CH2]C1CO1; 83.1
C-C: [CH2]OCN + [CH]1CO1; 92.8
N-H: [NH]COCC1CO1 + hydrogen atom ([H]); 102.7
C-H: N[CH]OCC1CO1 + hydrogen atom ([H]); 96.3
C-H: NCO[CH]C1CO1 + hydrogen atom ([H]); 93.8
C-H: NCOC[C]1CO1 + hydrogen atom ([H]); 103.7
C-H: NCOCC1[CH]O1 + hydrogen atom ([H]); 103.9

C[Si](C)(C)c1ccsc1

C-Si: methyl radical ([CH3]) + C[Si](C)c1ccsc1; 91.7
C-Si: C[Si](C)C + [c]1ccsc1; 108.1
C-H: [CH2][Si](C)(C)c1ccsc1 + hydrogen atom ([H]); 101.5
C-H: C[Si](C)(C)c1[c]csc1 + hydrogen atom ([H]); 114.4
C-H: C[Si](C)(C)c1c[c]sc1 + hydrogen atom ([H]); 117.3
C-H: C[Si](C)(C)c1[c]scc1 + hydrogen atom ([H]); 116.5